# Tautomers, computed (gas phase, 298.15 K, ±0.02 eV)

tautomer A: tautomer B | ΔH (A to B) (eV) | ΔG (A to B) (eV)
- N#CCCC(N=O)=C1C=CNC=C1: N#CCCC(N=O)c1ccncc1 | -0.089 | -0.117
- N#CCCC(=NO)c1ccncc1: N#CCCC(N=O)c1ccncc1 | 0.786 | 0.757
- OC(O)=C1CCCC1S: O=C(O)C1CCCC1S | -0.867 | -0.877
- CC(C)C=C1C=CC(=N)C=C1: CC(C)=Cc1ccc(N)cc1 | -0.788 | -0.796
- C=C(O)N=c1cc(C(C)C)[nH]o1: CC(=O)Nc1cc(C(C)C)no1 | -1.699 | -1.747
- C=C(O)Nc1cc(C(C)C)no1: CC(=O)Nc1cc(C(C)C)no1 | -1.042 | -1.055
- C=C(O)N=C1CC(C(C)C)=NO1: CC(=O)Nc1cc(C(C)C)no1 | -1.396 | -1.427
- CC(=O)N=c1cc(C(C)C)[nH]o1: CC(=O)Nc1cc(C(C)C)no1 | -0.995 | -1.002
- CC(=O)C1C=CC(=C2CC2)S1: CC(=O)c1ccc(C2CC2)s1 | -1.236 | -1.217
- CC(O)=c1ccc(=C2CC2)s1: CC(=O)c1ccc(C2CC2)s1 | -1.339 | -1.320
- C=C(O)c1ccc(C2CC2)s1: CC(=O)c1ccc(C2CC2)s1 | -0.586 | -0.602
- C=C(O)C1C=CC(=C2CC2)S1: CC(=O)c1ccc(C2CC2)s1 | -1.688 | -1.697